**Tautomers (computed, gas phase, 298.15 K, machine-learned potential, ±0.5 kcal/mol)**

tautomer A: tautomer B; ΔH (A to B) (kcal/mol); ΔG (A to B) (kcal/mol); B at equilibrium (%)
CCCC=CC=CO: CCCC=CCC=O; -3.8; -4.4; >99
C=C(O)NCC=CCCC: CCCC=CCNC(C)=O; -24.8; -25.9; >99
CCCC=CCN=C(C)O: CCCC=CCNC(C)=O; -13.0; -13.7; >99
C=C(O)OCC=CCCC: CCCC=CCOC(C)=O; -25.8; -26.3; >99